# Electron affinities of radicals (calculated, gas phase, 298.15 K, machine-learned potential, ±2 kJ/mol)

radical: anion; electron affinity (kJ/mol)
- [O]C(=O)c1ccc2ccnnc2c1CCO: O=C([O-])c1ccc2ccnnc2c1CCO; 415
- [NH]c1ccc(C2CCC(O)CC2)cc1: [NH-]c1ccc(C2CCC(O)CC2)cc1; 160
- Nc1ccc(C2CCC([O])CC2)cc1: Nc1ccc(C2CCC([O-])CC2)cc1; 198
- CN(C)[CH]C(=O)O: CN(C)[CH-]C(=O)O; 112
- [CH2]C(=O)CC1CN1Cc1ccccc1: [CH2-]C(=O)CC1CN1Cc1ccccc1; 185
- CC(=O)[CH]C1CN1Cc1ccccc1: CC(=O)[CH-]C1CN1Cc1ccccc1; 204
- OCCC1=CC=C(C2CC2)[N]1: OCCc1ccc(C2CC2)[n-]1; 195
- [NH]C=C=CCN: [NH-]C=C=CCN; 152
- [NH]CC=C=CN: [NH-]CC=C=CN; 93
- [CH2]C(=O)Nc1nc(C(=O)O)cs1: [CH2-]C(=O)Nc1nc(C(=O)O)cs1; 264
- CC(=O)[N]c1nc(C(=O)O)cs1: CC(=O)[N-]c1nc(C(=O)O)cs1; 355
- CC(=O)Nc1nc(C([O])=O)cs1: CC(=O)Nc1nc(C(=O)[O-])cs1; 352
- [NH]S(=O)(=O)Cn1ncnn1: [NH-]S(=O)(=O)Cn1ncnn1; 377
- NS(=O)(=O)[CH]n1ncnn1: NS(=O)(=O)[CH-]n1ncnn1; 273
- [O]B(O)c1ncn[nH]1: [O-]B(O)c1ncn[nH]1; 372
- OB(O)C1=NC=N[N]1: OB(O)c1ncn[n-]1; 357